Conformers (calculated, isolated molecules, atoms numbered as in the SMILES, hydrogens last, ±0.1 kcal/mol)

CCO[C@@H]1C[C@@H]2[C@H](N)[C@]2(OC)[C@H]1[Si](C)(C)C:

conformer	shape	ΔE (kcal/mol)
1	C1-C2-O3-C4 -178°; C2-O3-C4-C5 -164°; C6-C7-N8-H27 -35°; C7-C9-O10-C11 -68°; C9-C12-Si13-C14 -68°; hydrogen bond N8-H···O3 1.98 Å	0.00
2	C1-C2-O3-C4 -178°; C2-O3-C4-C5 -76°; C6-C7-N8-H27 79°; C7-C9-O10-C11 -69°; C9-C12-Si13-C14 -67°; hydrogen bond N8-H···O3 2.02 Å	0.51
3	C1-C2-O3-C4 180°; C2-O3-C4-C5 -77°; C6-C7-N8-H27 -45°; C7-C9-O10-C11 -70°; C9-C12-Si13-C14 -67°; hydrogen bond N8-H···O3 1.99 Å	0.65
4	C1-C2-O3-C4 -180°; C2-O3-C4-C5 -164°; C6-C7-N8-H27 -160°; C7-C9-O10-C11 -69°; C9-C12-Si13-C14 175°; hydrogen bond N8-H···O3 1.99 Å	0.68
5	C1-C2-O3-C4 -85°; C2-O3-C4-C5 -79°; C6-C7-N8-H27 -38°; C7-C9-O10-C11 -68°; C9-C12-Si13-C14 -69°; hydrogen bond N8-H···O3 1.99 Å	1.64

CCO[C@@H]1C[C@@H]2[C@@H](OC(=O)[C@]3(OC)CO[C@H](NC=O)C3)C[C@]2(C)C1:

conformer	shape	ΔE (kcal/mol)
1	C1-C2-O3-C4 -175°; C2-O3-C4-C5 -69°; C6-C7-O8-C9 177°; C7-O8-C9-O10 1°; O8-C9-C11-O12 36°; hydrogen bond N17-H···O10 2.17 Å	0.00
2	C1-C2-O3-C4 177°; C2-O3-C4-C5 -172°; C6-C7-O8-C9 178°; C7-O8-C9-O10 1°; O8-C9-C11-O12 -10°	0.50
3	C1-C2-O3-C4 71°; C2-O3-C4-C5 -104°; C6-C7-O8-C9 177°; C7-O8-C9-O10 1°; O8-C9-C11-O12 38°	2.42
4	C1-C2-O3-C4 -177°; C2-O3-C4-C5 -70°; C6-C7-O8-C9 -178°; C7-O8-C9-O10 1°; O8-C9-C11-O12 47°	3.01
5	C1-C2-O3-C4 175°; C2-O3-C4-C5 -173°; C6-C7-O8-C9 178°; C7-O8-C9-O10 2°; O8-C9-C11-O12 -175°	3.14

CCO[C@@H]1C[C@@H]2[C@@H]1CCN[C@@H]2[C@H](C#N)CC[C@H]1CCCS1:

conformer	shape	ΔE (kcal/mol)
1	C1-C2-O3-C4 -179°; C2-O3-C4-C5 -82°; N10-C11-C12-C13 -67°; C11-C12-C15-C16 -172°; C12-C15-C16-C17 -178°	0.00
2	C1-C2-O3-C4 -84°; C2-O3-C4-C5 -82°; N10-C11-C12-C13 172°; C11-C12-C15-C16 179°; C12-C15-C16-C17 177°; C5 on C6 equatorial; C4 on C7 equatorial; C12 on C11 axial	0.19
3	C1-C2-O3-C4 -174°; C2-O3-C4-C5 -174°; N10-C11-C12-C13 176°; C11-C12-C15-C16 177°; C12-C15-C16-C17 82°	0.24
4	C1-C2-O3-C4 180°; C2-O3-C4-C5 -82°; N10-C11-C12-C13 179°; C11-C12-C15-C16 -159°; C12-C15-C16-C17 -64°; C5 on C6 equatorial; C4 on C7 equatorial; C12 on C11 axial	0.47
5	C1-C2-O3-C4 -175°; C2-O3-C4-C5 -175°; N10-C11-C12-C13 -68°; C11-C12-C15-C16 178°; C12-C15-C16-C17 55°	0.94

CCO[C@@H]1C[C@H]2[C@@H]1CCN[C@H]2[C@H](C#N)CC[C@@H]1CCCS1:

conformer	shape	ΔE (kcal/mol)
1	C1-C2-O3-C4 -73°; C2-O3-C4-C5 -164°; N10-C11-C12-C13 -57°; C11-C12-C15-C16 179°; C12-C15-C16-C17 175°	0.00
2	C1-C2-O3-C4 -179°; C2-O3-C4-C5 179°; N10-C11-C12-C13 57°; C11-C12-C15-C16 -64°; C12-C15-C16-C17 -63°; C5 on C6 axial; C4 on C7 axial; C12 on C11 equatorial	0.37
3	C1-C2-O3-C4 -177°; C2-O3-C4-C5 179°; N10-C11-C12-C13 -172°; C11-C12-C15-C16 -169°; C12-C15-C16-C17 -175°; C5 on C6 axial; C4 on C7 axial; C12 on C11 equatorial	2.08
4	C1-C2-O3-C4 -76°; C2-O3-C4-C5 -66°; N10-C11-C12-C13 -175°; C11-C12-C15-C16 -171°; C12-C15-C16-C17 -179°; C5 on C6 axial; C4 on C7 axial; C12 on C11 equatorial	2.57
5	C1-C2-O3-C4 -179°; C2-O3-C4-C5 180°; N10-C11-C12-C13 64°; C11-C12-C15-C16 -61°; C12-C15-C16-C17 -172°; C5 on C6 axial; C4 on C7 axial; C12 on C11 equatorial	2.64